Proton affinities (computed, gas phase, 298.15 K, from a machine-learned potential, ±0.5 kcal/mol)

NC(=O)N1CCOC(C(=O)O)C1:

{"ion_formed": "NC(=[OH+])N1CCOC(C(=O)O)C1", "atom": "O", "proton_affinity_kcal_per_mol": 220.5}
{"ion_formed": "NC(=O)N1CC[OH+]C(C(=O)O)C1", "atom": "O", "proton_affinity_kcal_per_mol": 194.8}

C=CC=C(C(=C)C)C(=O)C1CC1:

{"ion_formed": "C=CC=C(C(=C)C)C(=[OH+])C1CC1", "atom": "O", "proton_affinity_kcal_per_mol": 218.0}

Cc1ccc(CCS(C)=O)cc1:

{"ion_formed": "Cc1ccc(CCS(C)=[OH+])cc1", "atom": "O", "proton_affinity_kcal_per_mol": 221.0}

C=CC(C=O)c1ccco1:

{"ion_formed": "C=CC(C=[OH+])c1ccco1", "atom": "O", "proton_affinity_kcal_per_mol": 197.2}

C[Si](C)(C)CC(=O)C=C(O)C(F)F:

{"ion_formed": "C[Si](C)(C)CC(=[OH+])C=C(O)C(F)F", "atom": "O", "proton_affinity_kcal_per_mol": 207.7}

COc1ccc(CC(=O)CO)cc1:

{"ion_formed": "COc1ccc(CC(=[OH+])CO)cc1", "atom": "O", "proton_affinity_kcal_per_mol": 204.8}
{"ion_formed": "C[OH+]c1ccc(CC(=O)CO)cc1", "atom": "O", "proton_affinity_kcal_per_mol": 186.8}

C=COCC(=C)c1ccc(C)cc1:

{"ion_formed": "C=C[OH+]CC(=C)c1ccc(C)cc1", "atom": "O", "proton_affinity_kcal_per_mol": 195.3}

CC1CCCC(C2CC2)N1:

{"ion_formed": "CC1CCCC(C2CC2)[NH2+]1", "atom": "N", "proton_affinity_kcal_per_mol": 233.4}

Cc1ccc(C(O)CN(C)C)cc1:

{"ion_formed": "Cc1ccc(C(O)C[NH+](C)C)cc1", "atom": "N", "proton_affinity_kcal_per_mol": 234.9}